## Bonds broken and formed, computed (gas phase, 298.15 K, bond dissociation enthalpies in kJ/mol, ±2 kJ/mol)

C=CC(OC#N)N(C)C + Br (hydrogen bromide) → C=CC(Br)N(C)C + N#CO; broken C-O in C=CC(OC#N)N(C)C 219.9, Br-H in Br (hydrogen bromide) 364.7; formed C-Br in C=CC(Br)N(C)C 233.5, O-H in N#CO 359.4; ΔH 584.6 - 592.9 = -8.3 kJ/mol